# Computed isomers (isolated molecules, 298.15 K)

## C5H7NO3 (±0.8 kJ/mol)

isomer: enthalpy above the lowest of these (kJ/mol)
C/C(=C/[N+](=O)[O-])[C@@H]1CO1: 0
C/C(=C\[N+](=O)[O-])[C@@H]1CO1: 1

## C8H9BO3 (±2 kJ/mol)

O=C(CB(O)O)c1ccccc1: 0
C=COB(O)Oc1ccccc1: 22
OB(O)/C=C\Oc1ccccc1: 94
OB(O)[C@@H]1O[C@H]1c1ccccc1: 129
OB(O)c1ccc([C@@H]2CO2)cc1: 133
OB(O)/C=C/C=C/c1ccco1: 159
OB(O)CC=C=Cc1ccco1: 225
C#CC/C(=C\C=C)C(=O)B(O)O: 314

## C12H13NO (±1 kJ/mol)

CC(=O)/C=C/C=N/c1ccc(C)cc1: 0
CC(=O)/C=C\C=N\c1ccc(C)cc1: 9
CC(=O)/C=C/C=N\c1ccc(C)cc1: 12
CC(=O)/C=C\C=N/c1ccc(C)cc1: 24

## C14H17NO2 (±1.1 kJ/mol)

CC(=O)N[C@@H]1CCC(=O)[C@@H](c2ccccc2)C1: 0
CC(=O)N[C@@H]1CCC(=O)[C@H](c2ccccc2)C1: 4